Calculated vibrations of CC(=O)[C@H](C=O)/C=C\CN, C7H11NO2 (gas phase, harmonic)

Vibrational wavenumbers, cm⁻¹: 31, 40, 78, 95, 143, 159, 170, 225, 267, 319, 342, 378, 464, 535, 578, 591, 613, 765, 868, 891, 918, 943, 969, 1001, 1019, 1028, 1086, 1098, 1104, 1181, 1194, 1253, 1276, 1339, 1360, 1392, 1398, 1400, 1420, 1471, 1483, 1509, 1674, 1684, 1760, 1778, 2993, 3040, 3059, 3098, 3105, 3110, 3148, 3167, 3175, 3484, 3574
Zero-point energy: 4.726 eV
Entropy at 298.15 K (vibrations below 60 cm^-1 counted as 60): 445.3 J/(mol K)
Rotational constants (GHz): 1.967, 0.837, 0.707